A distorted molecule, computed positions (Å) and forces (eV/Å, ±0.009). Atoms in the order of the SMILES, hydrogens last

CSSCF

Energy above the relaxed shape: 0.571 eV

Positions:
C1 0.400 0.797 1.601
S2 -1.168 0.785 0.700
S3 -0.552 0.823 -1.238
C4 -0.393 -0.983 -1.535
F5 0.866 -1.395 -1.003
H6 0.977 1.676 1.331
H7 0.139 0.840 2.657
H8 0.962 -0.109 1.395
H9 -1.127 -1.493 -1.197
H10 -0.204 -1.011 -2.663

Forces:
C1 0.017 -0.044 -0.015
S2 -0.031 0.216 0.112
S3 -0.363 -1.063 0.138
C4 7.232 4.882 -4.124
F5 -1.352 -0.152 0.019
H6 -0.003 -0.007 0.009
H7 -0.005 0.005 0.008
H8 0.004 0.011 -0.006
H9 -4.724 -3.506 2.412
H10 -0.774 -0.343 1.446